A relaxed molecule, computed positions (Å). Atoms in the order of the SMILES, hydrogens last

CSC(=O)CC(=O)CC(C)=O

{"atoms": ["C", "S", "C", "O", "C", "C", "O", "C", "C", "C", "O", "H", "H", "H", "H", "H", "H", "H", "H", "H", "H"],
 "positions": [[-1.764, 0.779, 3.167], [-1.843, 1.794, 1.687], [-0.688, 0.915, 0.694], [-0.126, -0.09, 1.071], [-0.459, 1.546, -0.659], [-0.567, 0.573, -1.823], [-1.203, 0.875, -2.806], [0.13, -0.764, -1.719], [1.567, -0.685, -1.239], [2.136, -1.944, -0.654], [2.211, 0.335, -1.348], [-2.401, 1.256, 3.907], [-0.741, 0.731, 3.527], [-2.125, -0.223, 2.953], [0.567, 1.921, -0.66], [-1.146, 2.37, -0.839], [0.119, -1.223, -2.709], [-0.436, -1.409, -1.046], [1.646, -2.122, 0.304], [1.921, -2.796, -1.299], [3.206, -1.84, -0.508]]}